Conformers (computed, isolated molecules, atoms numbered as in the SMILES, hydrogens last, machine-learned potential, ±0.4 kJ/mol)

CC(=O)N[C@H]1NC[C@H](CN)[C@@H]1C(=O)O:

| conformer | shape | ΔE (kJ/mol) |
| --- | --- | --- |
| 1 | C1-C2-N4-C5 -172°; C2-N4-C5-N6 -180°; C7-C8-C9-N10 67°; C8-C9-N10-H26 57°; C8-C11-C12-O13 -89° | 0.0 |
| 2 | C1-C2-N4-C5 -177°; C2-N4-C5-N6 -57°; C7-C8-C9-N10 -69°; C8-C9-N10-H26 -165°; C8-C11-C12-O13 -133°; hydrogen bond N6-H···O3 2.16 Å | 0.2 |
| 3 | C1-C2-N4-C5 -174°; C2-N4-C5-N6 178°; C7-C8-C9-N10 -53°; C8-C9-N10-H26 -60°; C8-C11-C12-O13 -84°; hydrogen bond N10-H···O13 2.25 Å | 0.2 |
| 4 | C1-C2-N4-C5 179°; C2-N4-C5-N6 -59°; C7-C8-C9-N10 61°; C8-C9-N10-H26 172°; C8-C11-C12-O13 -95°; hydrogen bond N6-H···O3 2.28 Å | 2.1 |
| 5 | C1-C2-N4-C5 -173°; C2-N4-C5-N6 178°; C7-C8-C9-N10 67°; C8-C9-N10-H26 166°; C8-C11-C12-O13 85° | 5.9 |

CC(=O)N[C@H]1NC[C@@H](CN)[C@H]1C(=O)O:

| conformer | shape | ΔE (kJ/mol) |
| --- | --- | --- |
| 1 | C1-C2-N4-C5 -173°; C2-N4-C5-N6 76°; C7-C8-C9-N10 66°; C8-C9-N10-H26 102°; C8-C11-C12-O13 4°; hydrogen bond N4-H···N10 2.02 Å; hydrogen bond N10-H···O13 2.20 Å | 0.0 |
| 2 | C1-C2-N4-C5 176°; C2-N4-C5-N6 162°; C7-C8-C9-N10 -63°; C8-C9-N10-H26 -69°; C8-C11-C12-O13 76° | 17.0 |
| 3 | C1-C2-N4-C5 -179°; C2-N4-C5-N6 -26°; C7-C8-C9-N10 67°; C8-C9-N10-H26 -175°; C8-C11-C12-O13 -148°; hydrogen bond N10-H···O3 2.05 Å; hydrogen bond O14-H···N10 1.64 Å | 17.8 |
| 4 | C1-C2-N4-C5 -179°; C2-N4-C5-N6 144°; C7-C8-C9-N10 78°; C8-C9-N10-H26 -154°; C8-C11-C12-O13 -4°; hydrogen bond N4-H···N10 2.24 Å; hydrogen bond O14-H···O3 1.89 Å | 18.2 |
| 5 | C1-C2-N4-C5 172°; C2-N4-C5-N6 170°; C7-C8-C9-N10 -167°; C8-C9-N10-H26 151°; C8-C11-C12-O13 65°; hydrogen bond N10-H···O13 2.17 Å | 18.6 |

CC(=O)N[C@H]1NC[C@@H](NC(=O)Nc2ncnc(CN)n2)CS1:

| conformer | shape | ΔE (kJ/mol) |
| --- | --- | --- |
| 1 | C1-C2-N4-C5 172°; C2-N4-C5-N6 63°; C7-C8-N9-C10 -164°; C8-N9-C10-O11 0°; N9-C10-N12-C13 0°; N4 on C5 axial; N9 on C8 equatorial; hydrogen bond N6-H···O3 2.26 Å; hydrogen bond N9-H···N14 1.95 Å | 0.0 |
| 2 | C1-C2-N4-C5 174°; C2-N4-C5-N6 88°; C7-C8-N9-C10 -78°; C8-N9-C10-O11 -2°; N9-C10-N12-C13 -1°; N4 on C5 axial; N9 on C8 equatorial; hydrogen bond N9-H···N14 1.95 Å | 13.5 |
| 3 | C1-C2-N4-C5 175°; C2-N4-C5-N6 160°; C7-C8-N9-C10 -167°; C8-N9-C10-O11 19°; N9-C10-N12-C13 21°; hydrogen bond N9-H···N20 1.91 Å | 13.9 |
| 4 | C1-C2-N4-C5 11°; C2-N4-C5-N6 161°; C7-C8-N9-C10 -79°; C8-N9-C10-O11 -1°; N9-C10-N12-C13 -1°; N4 on C5 axial; N9 on C8 equatorial; hydrogen bond N9-H···N14 1.94 Å | 20.9 |
| 5 | C1-C2-N4-C5 -179°; C2-N4-C5-N6 92°; C7-C8-N9-C10 -162°; C8-N9-C10-O11 -1°; N9-C10-N12-C13 -1°; hydrogen bond N9-H···N20 1.94 Å | 24.0 |

CC(=O)N[C@H]1NC[C@H](NC[C@@H]2CC[C@H]3CCN(B(O)O)[C@]32C)O1:

| conformer | shape | ΔE (kJ/mol) |
| --- | --- | --- |
| 1 | C1-C2-N4-C5 172°; C2-N4-C5-N6 65°; C7-C8-N9-C10 -174°; C8-N9-C10-C11 162°; N9-C10-C11-C12 -172° | 0.0 |
| 2 | C1-C2-N4-C5 169°; C2-N4-C5-N6 120°; C7-C8-N9-C10 -179°; C8-N9-C10-C11 -178°; N9-C10-C11-C12 53° | 9.9 |
| 3 | C1-C2-N4-C5 -21°; C2-N4-C5-N6 -172°; C7-C8-N9-C10 91°; C8-N9-C10-C11 62°; N9-C10-C11-C12 -177°; hydrogen bond O19-H···O3 1.90 Å | 10.8 |
| 4 | C1-C2-N4-C5 -20°; C2-N4-C5-N6 -167°; C7-C8-N9-C10 178°; C8-N9-C10-C11 -73°; N9-C10-C11-C12 -147°; hydrogen bond O20-H···O3 2.18 Å | 25.0 |

CC(=O)N[C@@H]1NC[C@H](OC(F)(F)F)CN1:

| conformer | shape | ΔE (kJ/mol) |
| --- | --- | --- |
| 1 | C1-C2-N4-C5 172°; C2-N4-C5-N6 -174°; C7-C8-O9-C10 139°; C8-O9-C10-F11 -62°; N4 on C5 equatorial; O9 on C8 axial; hydrogen bond N15-H···O3 2.20 Å | 0.0 |
| 2 | C1-C2-N4-C5 171°; C2-N4-C5-N6 -73°; C7-C8-O9-C10 103°; C8-O9-C10-F11 -57°; N4 on C5 equatorial; O9 on C8 axial | 11.4 |
| 3 | C1-C2-N4-C5 173°; C2-N4-C5-N6 -72°; C7-C8-O9-C10 68°; C8-O9-C10-F11 164°; N4 on C5 equatorial; O9 on C8 axial | 14.2 |
| 4 | C1-C2-N4-C5 169°; C2-N4-C5-N6 -177°; C7-C8-O9-C10 156°; C8-O9-C10-F11 -63°; hydrogen bond N15-H···O3 2.19 Å | 20.5 |

CC(=O)N[C@@H]1NC[C@@H](OC(F)(F)F)CN1:

| conformer | shape | ΔE (kJ/mol) |
| --- | --- | --- |
| 1 | C1-C2-N4-C5 -175°; C2-N4-C5-N6 -170°; C7-C8-O9-C10 -106°; C8-O9-C10-F11 177°; N4 on C5 equatorial; O9 on C8 equatorial | 0.0 |
| 2 | C1-C2-N4-C5 -173°; C2-N4-C5-N6 -171°; C7-C8-O9-C10 -135°; C8-O9-C10-F11 -57°; N4 on C5 equatorial; O9 on C8 equatorial | 0.1 |
| 3 | C1-C2-N4-C5 10°; C2-N4-C5-N6 -138°; C7-C8-O9-C10 -105°; C8-O9-C10-F11 177°; N4 on C5 equatorial; O9 on C8 equatorial | 14.6 |
| 4 | C1-C2-N4-C5 -7°; C2-N4-C5-N6 60°; C7-C8-O9-C10 -134°; C8-O9-C10-F11 63°; N4 on C5 equatorial; O9 on C8 equatorial | 19.1 |
| 5 | C1-C2-N4-C5 -176°; C2-N4-C5-N6 -93°; C7-C8-O9-C10 -143°; C8-O9-C10-F11 63° | 23.8 |